Geometry (calculated, gas phase, Å, at the energy minimum)

22
C8H12OS
O -0.3842 1.6869 -1.8026
H 2.5036 -1.2433 1.2204
S 0.4393 -2.3126 -0.6778
H 3.5792 0.2038 -1.2644
H 0.1060 -0.3479 1.4790
H -3.9495 1.1126 1.9956
H -1.6945 -0.7190 -0.2477
H -3.7048 -0.4265 1.0012
H -2.2540 0.9586 -1.9114
C -2.1575 0.9992 0.8952
C 2.4766 -0.7505 0.2544
C -1.2543 0.2638 -0.0576
C 1.1340 -0.6408 -0.3885
H 1.2253 -0.1382 -1.3488
H -1.8051 1.9704 1.2272
C -3.3340 0.5394 1.3179
C 0.1598 0.1335 0.5001
C -1.2932 1.0210 -1.3707
H 4.5495 -0.3783 0.1980
C 3.5951 -0.2845 -0.2990
H 0.5774 1.1313 0.6464
H 1.4854 -2.7790 -1.3668
SMILES: C=C[C@@H](C=O)C[C@H](S)C=C